Tautomeric equilibria, calculated (gas phase, 298.15 K, ±0.4 kcal/mol):

tautomer A: tautomer B; ΔH (A to B) (kcal/mol); ΔG (A to B) (kcal/mol); B at equilibrium (%)
CC(O)=NN1C=CCC1: CC(=O)NN1C=CCC1; -5.3; -6.0; >99
C=C(O)NN1C=CCC1: CC(=O)NN1C=CCC1; -21.6; -22.6; >99
C=C(O)CC(O)C#N: CC(=O)CC(O)C#N; -12.0; -12.6; >99
CC(O)=CC(O)C#N: CC(=O)CC(O)C#N; -10.8; -11.1; >99
C=CC(OCC=CC(F)F)=C(N)O: C=CC(OCC=CC(F)F)C(N)=O; -18.4; -18.9; >99
C=CC(OCC=CC(F)F)C(=N)O: C=CC(OCC=CC(F)F)C(N)=O; -13.3; -13.5; >99
CC(O)=C1C=C(O)N(S)CC1: CC(=O)C1CCN(S)C(=O)C1; -23.7; -24.5; >99
C=C(O)C1CCN(S)C(=O)C1: CC(=O)C1CCN(S)C(=O)C1; -10.7; -11.4; >99
C=C(O)C1C=C(O)N(S)CC1: CC(=O)C1CCN(S)C(=O)C1; -28.1; -29.7; >99
CC(O)=C1CCN(S)C(=O)C1: CC(=O)C1CCN(S)C(=O)C1; -10.3; -10.6; >99
CSC=C(O)Br: CSCC(=O)Br; -18.8; -18.5; >99
C=CCC(C=CO)C1CCC1: C=CCC(CC=O)C1CCC1; -9.4; -9.4; >99
O=CC1=NNCC1: O=CC1CCN=N1; 7.2; 6.6; <1
OC=C1CCN=N1: O=CC1CCN=N1; -1.9; -2.2; 98